**Calculated reaction enthalpies from bond strengths (isolated molecules, 298.15 K, bond dissociation enthalpies in kcal/mol, ±0.5 kcal/mol)**

NCCC=CC(F)F + hydrogen ([H][H]) -> ammonia (N) + CCC=CC(F)F; broken N-C in NCCC=CC(F)F 86.4, H-H in hydrogen ([H][H]) 104.1; formed N-H in ammonia (N) 107.2, C-H in CCC=CC(F)F 102.0; ΔH 190.5 - 209.2 = -18.7 kcal/mol

NCCC=CF + hydrogen peroxide (OO) -> NCO + OCC=CF; broken C-C in NCCC=CF 68.2, O-O in hydrogen peroxide (OO) 50.1; formed C-O in NCO 92.4, C-O in OCC=CF 78.8; ΔH 118.3 - 171.2 = -52.9 kcal/mol

NCCC=CON=O + water (O) -> NCO + CC=CON=O; broken C-C in NCCC=CON=O 67.2, O-H in water (O) 118.6; formed C-O in NCO 92.4, C-H in CC=CON=O 86.4; ΔH 185.8 - 178.8 = 7.0 kcal/mol